## Computed bond strengths (isolated molecules, 298.15 K, from a machine-learned potential, ±0.4 kcal/mol)

### CS(=O)CCC#N

| bond | radicals formed | bond dissociation enthalpy (kcal/mol) |
| --- | --- | --- |
| C-S | C[S]=O + [CH2]CC#N | 53.9 |
| C-S | methyl radical ([CH3]) + N#CCC[S]=O | 54.9 |
| C-C | [CH2]S(C)=O + [CH2]C#N | 81.9 |
| C-H | CS(=O)C[CH]C#N + hydrogen atom ([H]) | 91.5 |
| C-H | CS(=O)[CH]CC#N + hydrogen atom ([H]) | 99.4 |
| C-H | [CH2]S(=O)CCC#N + hydrogen atom ([H]) | 100.9 |
| C-C | [CH2]CS(C)=O + [C]#N | 118.0 |

### FC(F)c1nnc[nH]1

| bond | radicals formed | bond dissociation enthalpy (kcal/mol) |
| --- | --- | --- |
| C-H | F[C](F)c1nnc[nH]1 + hydrogen atom ([H]) | 98.8 |
| N-H | FC(F)C1=NN=C[N]1 + hydrogen atom ([H]) | 107.1 |
| C-F | fluorine atom ([F]) + F[CH]c1nnc[nH]1 | 109.0 |
| C-C | F[CH]F + [c]1nnc[nH]1 | 111.5 |
| C-H | FC(F)c1nn[c][nH]1 + hydrogen atom ([H]) | 119.3 |

### FC(F)(F)c1cnoc1

| bond | radicals formed | bond dissociation enthalpy (kcal/mol) |
| --- | --- | --- |
| C-C | F[C](F)F + [c]1cnoc1 | 115.9 |
| C-H | FC(F)(F)c1[c]noc1 + hydrogen atom ([H]) | 118.8 |
| C-H | FC(F)(F)c1[c]onc1 + hydrogen atom ([H]) | 119.9 |
| C-F | fluorine atom ([F]) + F[C](F)c1cnoc1 | 120.5 |

### N#CC1C=CC=C1

| bond | radicals formed | bond dissociation enthalpy (kcal/mol) |
| --- | --- | --- |
| C-H | N#C[C]1C=CC=C1 + hydrogen atom ([H]) | 76.7 |
| C-C | [C]#N + [CH]1C=CC=C1 | 99.8 |
| C-H | N#CC1C=[C]C=C1 + hydrogen atom ([H]) | 116.3 |
| C-H | N#CC1[C]=CC=C1 + hydrogen atom ([H]) | 117.9 |

### CSCSCC=O

| bond | radicals formed | bond dissociation enthalpy (kcal/mol) |
| --- | --- | --- |
| C-S | C[S] + [CH2]SCC=O | 66.2 |
| C-S | CSC[S] + [CH2]C=O | 66.3 |
| C-S | [CH2]SC + O=CC[S] | 67.2 |
| C-S | methyl radical ([CH3]) + O=CCSC[S] | 74.0 |
| C-C | [CH2]SCSC + formyl radical ([CH]=O) | 75.6 |
| C-H | CSCS[CH]C=O + hydrogen atom ([H]) | 83.3 |
| C-H | CSCSC[C]=O + hydrogen atom ([H]) | 88.1 |
| C-H | CS[CH]SCC=O + hydrogen atom ([H]) | 89.4 |
| C-H | [CH2]SCSCC=O + hydrogen atom ([H]) | 93.9 |

### C#CCCN

| bond | radicals formed | bond dissociation enthalpy (kcal/mol) |
| --- | --- | --- |
| C-C | C#C[CH2] + [CH2]N | 72.2 |
| C-N | C#CC[CH2] + amino radical ([NH2]) | 87.2 |
| C-H | C#C[CH]CN + hydrogen atom ([H]) | 90.1 |
| C-H | C#CC[CH]N + hydrogen atom ([H]) | 92.5 |
| N-H | C#CCC[NH] + hydrogen atom ([H]) | 100.3 |
| C-C | [C]#C + [CH2]CN | 126.1 |
| C-H | [C]#CCCN + hydrogen atom ([H]) | 133.0 |

### CC(=O)NCN=C=N

| bond | radicals formed | bond dissociation enthalpy (kcal/mol) |
| --- | --- | --- |
| C-N | [CH2]NC(C)=O + [N]=C=N | 69.8 |
| C-H | CC(=O)N[CH]N=C=N + hydrogen atom ([H]) | 88.1 |
| C-C | methyl radical ([CH3]) + N=C=NCN[C]=O | 89.4 |
| C-N | CC([NH])=O + [CH2]N=C=N | 90.2 |
| N-H | CC(=O)NCN=C=[N] + hydrogen atom ([H]) | 90.4 |
| C-N | acetyl radical (C[C]=O) + [NH]CN=C=N | 97.0 |
| C-H | [CH2]C(=O)NCN=C=N + hydrogen atom ([H]) | 98.4 |
| N-H | CC(=O)[N]CN=C=N + hydrogen atom ([H]) | 108.7 |